## Geometry, calculated (isolated molecules, Å, at the energy minimum)

26
C7H15NO2S
H -1.1649 -1.6679 1.5440
H 0.3983 -1.3534 -2.9863
C 1.1051 1.5928 -1.3110
C -0.4707 -0.9973 -1.0549
H 1.0833 2.6410 -1.6214
C 0.7458 0.6990 -2.4818
C 0.2278 -0.2302 3.1705
H -0.1934 1.0556 -2.9071
H 1.5791 -1.1218 -1.7089
S -0.0980 1.5286 0.0476
H -3.2108 -0.4708 1.6085
H -2.6167 0.6741 0.6071
C 0.6204 -0.7684 -2.0932
H 1.0921 0.1879 2.6491
H -1.4361 -0.6658 -1.4373
C -1.2289 -0.5931 1.3271
H 0.1905 0.1822 4.1746
O -0.9853 0.1158 2.5376
H 0.7923 -0.6044 0.6253
N -2.5487 -0.3034 0.8634
H 2.5935 1.7165 -0.0815
H 0.3416 -1.3174 3.2366
H -0.5619 -2.0664 -0.8429
O 2.4038 1.2260 -0.8848
H 1.5244 0.8212 -3.2368
C -0.1825 -0.2801 0.2564
SMILES: CO[C@@H](N)[C@H]1CCC[C@H](O)S1

37
C12H18BN3O3
N 1.0168 -0.4375 2.9744
O 2.9132 3.1396 4.2369
H -2.2564 -1.8550 -6.3883
C 0.5245 0.3542 -0.5919
H 3.3459 3.9055 4.6180
H -2.7540 1.5315 -4.4031
H 3.3126 1.5821 6.9610
N -0.4029 -1.3539 1.3845
H -1.6579 -2.1381 -0.0349
C -1.1277 -0.6903 -2.2079
H 1.7047 -1.9470 4.2400
C 0.7598 -1.5554 3.8621
C 0.5426 -0.4610 1.6609
C 1.6633 0.6590 3.4840
H 0.1520 -1.2321 4.7080
H -0.1516 0.8717 -3.2494
O 3.3906 2.3356 6.3774
B 2.8466 2.1102 5.1368
C 1.0568 0.4051 0.6770
H 1.7185 1.5070 2.8175
H -2.4229 1.1642 -5.9693
H -0.8268 -0.4205 -5.3570
H 0.9190 1.0118 -1.3543
H 2.1274 -0.0534 5.4117
N -2.0391 1.1970 -5.0358
O -2.5451 -1.0995 -4.4806
H -3.7240 -2.3586 -5.5234
C -1.5564 -0.0914 -4.6052
C -3.0587 -1.5237 -5.7216
H 1.8735 1.0757 0.8902
C -0.8911 -1.3927 0.1425
H -1.8703 -1.4731 -2.3012
C -0.4946 -0.5584 -0.8964
H -3.6289 -0.7349 -6.2198
C -0.8746 0.0665 -3.2794
C 2.1843 0.7822 4.7246
H 0.2309 -2.3223 3.3123
SMILES: CO[C@@H](N)/C=C/c1ccc(N(C)/C=C/B(O)O)nc1

37
C12H18BN3O3
O -4.1585 1.1435 -3.3608
H -1.5969 3.5084 -3.5474
H 3.5706 -3.2474 0.7691
O 2.3137 -4.0876 2.1884
C -1.7337 2.0087 -2.0737
C -0.2047 1.4919 -0.2745
N 0.0043 -3.7237 2.1396
O -3.9679 2.8005 -4.9968
H -4.9375 0.9565 -3.8873
H -1.3289 -0.2756 -0.8549
C -2.1679 2.6688 -3.1696
H -0.5842 -1.5875 1.0776
H 0.9097 3.6429 -0.9320
C 3.5846 -3.6038 1.8037
H 1.4763 -0.1166 3.8598
H 3.9191 -2.7870 2.4479
H -0.5502 4.3774 -1.6216
C 0.6941 -0.0301 1.8456
C 1.0745 1.2885 1.6115
H -0.1653 -4.0438 3.0844
C -0.6575 0.1686 -0.1381
H 1.8519 -2.4381 4.0606
C 1.2944 -3.1008 2.0556
H 4.2800 -4.4333 1.8870
H -3.4357 3.5338 -5.3027
H 1.7661 1.7752 2.2904
C -0.2147 -0.5809 0.9330
H -0.0149 -4.5359 1.5355
H 1.3948 -2.6460 1.0628
H -2.3185 1.1765 -1.7117
C 1.2305 -0.7419 3.0084
N 0.6525 2.0335 0.5914
H 0.5306 3.4304 -2.6589
C 0.1145 3.5142 -1.6538
C 1.4608 -2.0563 3.1238
B -3.4604 2.2059 -3.8679
N -0.6256 2.3108 -1.3243
SMILES: CO[C@@H](N)/C=C\c1ccc(N(C)/C=C/B(O)O)nc1

35
C9H19N3O3S
H -2.1621 1.3920 0.7702
H 0.4086 -3.9329 -0.1540
H -1.4186 2.9960 1.0688
O 1.1193 3.9720 1.1951
H -1.1701 -1.5680 -0.5978
C -0.6728 -3.9732 -0.3140
O 0.6234 0.6353 -2.6493
H 1.3260 -1.9574 -1.4862
H -3.1603 -1.4642 0.6895
H 2.4806 -0.9783 -0.5724
C 0.4151 3.0375 -0.8483
O -1.3835 -3.1984 0.6262
C 0.8920 0.1387 -1.5640
C 1.8662 -1.0111 -1.4695
N 1.5400 3.2025 0.0572
H 1.6593 0.1166 1.1244
C -1.2356 1.9561 0.8103
S -0.1796 1.2278 2.0839
H -0.2079 3.9374 -0.8824
H 0.0486 -1.5716 2.1982
H 0.8987 -2.0573 0.7521
H -1.1795 1.7239 -1.3204
N -2.2943 -1.0881 1.0521
C -1.1918 -1.7903 0.4751
C -0.4685 1.8375 -0.5009
H 2.2145 3.8147 -0.3836
H 0.8289 2.8597 -1.8408
C 0.1247 -1.3871 1.1250
C 0.5895 0.0621 0.9146
H -2.3012 -1.2099 2.0568
H -1.0003 -5.0016 -0.1923
N 0.3167 0.6013 -0.4165
H 1.0641 3.2926 1.8792
H 2.4987 -0.9658 -2.3499
H -0.8890 -3.6482 -1.3364
SMILES: CO[C@@H](N)C[C@@H]1SC[C@@H](CNO)N1C(C)=O

30
C9H12N6O2S
H -2.7022 -0.8175 0.0997
C 0.5387 2.8961 -0.9733
O -1.6003 -2.0142 1.3998
H 1.7176 4.4879 -0.2205
H -3.1202 -0.6623 1.8189
N 0.6074 3.3345 -2.2193
C -0.0158 -2.0625 -1.4027
N 0.5598 -1.8057 2.2428
N -0.5505 1.1550 -2.0347
C -0.5619 -1.1105 1.7039
H -3.5593 -2.1371 0.9245
S -0.1338 2.2405 -3.1702
N -0.1655 -0.3881 0.4970
H 2.6540 -0.4712 -0.3643
H 2.9088 -2.1175 -2.2919
H -1.0331 -2.4002 -1.4926
C -0.1218 1.6322 -0.8799
C -0.4168 0.9513 0.4187
O -0.8721 1.6101 1.3392
N 2.0499 -1.9100 -1.8183
C 1.1054 3.6776 0.1634
H 1.7069 3.0402 0.8094
H -0.9103 -0.3567 2.4083
H 0.2906 -2.2331 3.1183
H 0.3011 4.0831 0.7742
C -2.8082 -1.3624 1.0406
C 0.5133 -1.1118 -0.5063
N 0.9267 -2.5467 -2.1995
C 1.8584 -1.0505 -0.7980
H 0.8334 -2.5507 1.6130
SMILES: CO[C@@H](N)N(C(=O)c1nsnc1C)c1cn[nH]c1